Geometry, computed (gas phase, Å, at the energy minimum)

COC(=O)[C@@H]1N[C@@H](CN)OC[C@@H]1N(C)C, C9H19N3O3

Rotational constants (GHz): 0.832, 0.453, 0.350

34
C9H19N3O3
N -2.728 -2.956 0.850
H -0.829 -1.686 -1.646
N -0.241 -1.753 0.335
C -0.381 0.744 0.485
C -2.175 -2.928 -0.502
O 1.286 -0.512 -1.826
H 3.518 0.833 -1.815
H 4.691 0.161 -0.647
H -1.567 -3.819 -0.650
N 0.433 1.951 0.370
H 1.069 -0.581 1.404
H -0.938 0.733 1.439
C 1.531 -0.407 -0.651
H -2.934 -2.889 -1.289
H -0.865 3.109 -0.814
C -1.284 -1.715 -0.655
H 1.825 3.056 1.458
C -1.413 0.631 -0.636
H -3.225 -3.819 1.012
H 0.627 2.227 2.472
H -0.914 0.688 -1.609
C 0.514 -0.515 0.472
O -2.138 -0.579 -0.515
C 3.766 -0.015 -1.182
H 3.839 -0.909 -1.795
H 1.945 1.320 1.692
H 0.289 4.011 0.154
H -1.129 3.290 0.935
O 2.765 -0.184 -0.173
C 1.246 2.141 1.565
H -0.671 -2.000 1.220
H -3.391 -2.199 0.955
C -0.369 3.145 0.152
H -2.151 1.425 -0.565

COC(=O)[C@@H]1N[C@H](CN)OC[C@H]1N(C)C, C9H19N3O3

Rotational constants (GHz): 0.777, 0.445, 0.327

34
C9H19N3O3
H -0.795 -2.388 1.140
O -2.054 -0.818 0.965
O 1.774 1.513 -1.650
H -2.769 2.422 1.940
H 3.393 2.237 -2.604
H 3.071 -2.489 0.675
H -1.213 -1.965 -0.530
H 2.441 -2.340 -1.613
C -0.957 -1.557 0.457
N 1.519 -1.316 -0.061
C -0.068 0.529 -0.535
C -2.367 0.287 0.117
H 2.617 3.404 -1.497
C 2.921 2.370 -1.638
C 0.284 -0.668 0.358
H -2.906 0.957 2.656
H -1.050 1.645 0.828
H 3.594 2.081 -0.836
C 1.079 1.509 -0.509
H -0.240 0.204 -1.562
H 0.825 -2.957 -1.252
H 2.184 -1.576 1.899
N -1.271 1.201 -0.058
H 1.478 -3.048 1.199
H -4.357 0.227 0.838
O 1.337 2.199 0.445
H 1.033 -1.410 -2.101
H -3.930 1.732 0.030
H -2.629 -0.108 -0.874
C 2.082 -2.155 0.982
H 0.469 -0.256 1.355
C -3.575 0.977 0.729
N -3.356 1.604 2.022
C 1.436 -2.046 -1.316

COC(=O)[C@@H]1N[C@@](Cl)(SCN(C)C)[C@@](C#N)([N+](=O)[O-])[C@@H]1OC, C11H17ClN4O5S

Rotational constants (GHz): 0.308, 0.242, 0.178

39
C11H17ClN4O5S
O -0.414 0.224 -2.449
C 0.393 -2.632 1.892
N 0.840 -3.660 2.172
H -3.389 -1.405 -3.901
C 2.672 1.587 1.114
C 0.667 -0.278 0.956
H 2.132 4.177 1.643
C -1.298 -0.226 -1.772
O -2.411 -0.795 -2.247
H 0.743 4.251 0.538
H 3.377 2.084 1.797
S 1.690 0.538 2.209
H -1.269 -4.430 -1.111
H -2.365 0.037 -4.150
H 2.117 3.750 -1.342
C -1.331 -1.550 0.403
O -2.003 -0.257 2.634
O -0.356 -0.997 3.839
H -2.294 -1.784 0.853
C -2.439 -0.937 -3.674
H -1.516 -4.189 0.627
Cl 1.792 -1.141 -0.238
H 3.074 2.266 -1.377
C 2.719 3.073 -0.739
H 0.705 3.154 1.926
C 1.342 3.586 1.157
H 0.172 1.337 -0.171
H -1.612 -1.561 -4.000
O -0.941 -2.535 -0.503
H 3.235 0.942 0.443
H -2.300 0.339 -0.002
C -0.261 -1.383 1.528
N -0.260 0.575 0.342
N -0.940 -0.831 2.787
N 1.894 2.525 0.329
H -2.727 -3.584 -0.540
C -1.358 -0.150 -0.257
H 3.585 3.630 -0.353
C -1.663 -3.751 -0.362

COC(=O)[C@@H]1N[C@@](Cl)(SCN(C)C)[C@](C#N)([N+](=O)[O-])[C@@H]1OC, C11H17ClN4O5S

Rotational constants (GHz): 0.313, 0.243, 0.174

39
C11H17ClN4O5S
H -4.404 -2.895 -0.478
H -4.203 0.391 -0.941
N -0.931 3.236 -0.159
Cl -0.078 1.013 1.853
N 3.001 -0.762 0.755
H 4.391 -1.498 2.193
C 3.371 -1.678 1.825
O -1.966 3.651 -0.653
S 2.235 1.808 0.165
O -2.512 0.988 0.101
H -2.903 -3.729 0.014
C -3.456 -2.794 0.037
C -0.842 -0.430 -0.996
H -3.938 2.159 -0.850
O -1.019 -2.090 0.747
C -1.605 0.919 -0.955
N 0.589 2.495 -3.074
H 4.923 -0.730 -0.150
C -0.431 1.923 -0.728
H -3.607 -2.492 1.070
H 3.790 -1.952 -0.763
H 3.563 -0.250 -1.190
O -2.737 -1.776 -0.672
C 3.871 -0.930 -0.399
H -2.091 1.134 -1.905
N 0.502 -0.124 -0.553
H 4.048 0.993 1.369
H 3.316 -2.700 1.453
C -3.855 1.214 -0.315
H -0.814 -0.800 -2.023
C 0.565 1.108 0.136
C 3.027 0.601 1.250
H 2.527 0.636 2.216
H 1.051 -0.854 -0.110
C -1.525 -1.508 -0.173
H 2.673 -1.573 2.653
O -0.254 3.790 0.678
H -4.448 1.257 0.593
C 0.175 2.249 -2.023

COC(=O)[C@@H]1N[C@@H](O)CC[C@H]1Oc1c[nH]cn1, C10H15N3O4

Rotational constants (GHz): 0.693, 0.311, 0.238

32
C10H15N3O4
H -3.857 1.997 2.585
C 0.726 0.618 0.866
O 2.070 -2.672 -0.606
H 3.012 -0.248 -0.494
H -2.771 3.072 -1.342
N 1.325 -0.262 -1.794
H -0.427 -1.363 -1.677
H -4.277 3.586 0.667
H 2.451 1.890 0.533
O 0.096 -2.879 0.439
H 2.593 1.622 -2.509
C 1.679 1.382 -0.043
H 1.278 -0.117 1.460
H 1.802 -0.902 -2.419
H 1.469 -3.900 1.615
N -2.404 1.111 1.304
C -2.051 1.458 0.032
C -0.312 -0.124 0.040
O 3.180 1.117 -1.937
C 2.346 0.440 -1.026
N -3.605 2.843 0.643
C 0.586 -4.097 1.014
H 0.839 -4.807 0.231
C -3.345 1.971 1.640
C -2.770 2.536 -0.413
C 0.359 -1.006 -1.007
H -0.946 -0.735 0.678
H 0.221 1.279 1.569
C 0.964 -2.258 -0.372
H 1.125 2.133 -0.610
H -0.223 -4.473 1.629
O -1.134 0.788 -0.696

COC(=O)[C@@H]1N[C@H](O)CC[C@@H]1Oc1c[nH]cn1, C10H15N3O4

Rotational constants (GHz): 0.569, 0.375, 0.259

32
C10H15N3O4
H -2.043 0.699 3.022
H -2.943 -1.373 -2.432
N 0.965 -0.595 2.516
C 0.811 -0.584 3.826
H 1.255 -2.274 -0.943
H -0.279 -1.889 -3.061
C -1.039 -1.530 -2.351
H 1.549 -0.169 0.202
H 0.652 4.037 -0.128
C -0.192 -0.067 2.023
C 0.560 -0.415 -0.179
O -0.428 0.115 0.708
H -1.741 -1.981 -0.401
H 1.532 -0.934 4.542
O -0.306 2.532 -2.033
C -1.062 0.267 3.028
H -0.969 -3.344 -1.221
C -0.901 -2.272 -1.035
H -0.729 0.032 5.120
C 1.560 3.600 -0.536
N -0.387 -0.074 4.183
N -0.929 -0.108 -2.094
H 0.490 -2.397 0.631
O -2.268 -1.778 -2.986
H 1.757 4.033 -1.514
H 2.398 3.760 0.133
H 1.201 -0.028 -2.150
O 1.418 2.180 -0.640
C 0.413 1.781 -1.428
H -1.101 0.423 -2.939
C 0.345 0.271 -1.519
C 0.411 -1.920 -0.344